# Calculated deprotonation enthalpies (gas phase, 298.15 K, ±0.5 kcal/mol)

## CCC1CC1C=NO

ion formed: atom | deprotonation enthalpy (kcal/mol)
CCC1CC1C=N[O-]: O | 362.6

## CCC1CCC(C)N1

CCC1CCC(C)[N-]1: N | 385.5